**Reaction enthalpies from bond strengths (computed, gas phase, 298.15 K, bond dissociation enthalpies in kcal/mol, ±0.5 kcal/mol)**

[N-]=[N+]=NCCCl + Cl (hydrogen chloride) -> [N-]=[N+]=NCCl + CCl (chloromethane)
Broken: C-C in [N-]=[N+]=NCCCl 79.7, Cl-H in Cl (hydrogen chloride) 103.0
Formed: C-Cl in [N-]=[N+]=NCCl 75.1, C-H in CCl (chloromethane) 99.1
ΔH = 182.7 - 174.2 = 8.5 kcal/mol

CCNC(=O)NCS + Cl (hydrogen chloride) -> CCNC(=O)NC(S)Cl + [H][H] (hydrogen)
Broken: C-H in CCNC(=O)NCS 92.9, Cl-H in Cl (hydrogen chloride) 103.0
Formed: C-Cl in CCNC(=O)NC(S)Cl 74.4, H-H in [H][H] (hydrogen) 104.1
ΔH = 195.9 - 178.5 = 17.4 kcal/mol